Computed positions (Å) and forces (eV/Å, ±0.009), a distorted molecule. Atoms in the order of the SMILES, hydrogens last

**CC/C=C(/O)Cc1ccc(C)cc1**

Energy above the relaxed shape: 1.757 eV

C1: at (-1.190, -3.029, -1.606); force (0.196, 0.884, -0.151)
C2: at (-0.991, -1.831, -2.548); force (-1.957, -0.589, -1.383)
C3: at (0.378, -1.274, -2.547); force (-0.293, -0.375, 0.009)
C4: at (0.656, -0.072, -2.045); force (3.491, 0.366, -1.462)
O5: at (2.053, 0.402, -2.132); force (-2.524, 0.333, 0.657)
C6: at (-0.190, 1.025, -1.540); force (-1.154, -0.695, 1.763)
C7: at (-0.055, 1.075, 0.030); force (3.644, 4.923, -4.540)
C8: at (0.890, 2.089, 0.501); force (-3.753, -5.250, 2.229)
C9: at (1.004, 1.956, 1.886); force (5.547, 6.782, -1.022)
C10: at (0.320, 1.239, 2.754); force (-2.307, -2.136, 1.121)
C11: at (0.479, 1.330, 4.225); force (2.325, 1.823, -0.979)
C12: at (-0.590, 0.357, 2.192); force (-0.031, -0.152, 1.270)
C13: at (-0.727, 0.292, 0.840); force (-3.047, -3.061, 0.029)
H14: at (-0.473, -3.782, -1.853); force (0.390, -0.677, -0.202)
H15: at (-2.191, -3.447, -1.672); force (-0.013, 0.073, 0.088)
H16: at (-0.951, -2.702, -0.606); force (-0.205, -0.066, 0.510)
H17: at (-1.284, -2.233, -3.603); force (0.530, 0.989, 1.522)
H18: at (-1.714, -1.018, -2.278); force (0.453, -0.819, -0.367)
H19: at (1.141, -1.935, -2.978); force (-0.004, 0.532, 0.349)
H20: at (2.638, -0.314, -2.342); force (0.037, -0.656, -0.136)
H21: at (0.088, 1.963, -2.022); force (0.119, -0.071, 0.258)
H22: at (-1.259, 0.841, -1.736); force (0.486, 0.000, -0.251)
H23: at (1.434, 2.651, -0.159); force (1.270, 1.400, -1.077)
H24: at (1.794, 2.773, 2.340); force (-1.824, -2.073, -0.771)
H25: at (1.104, 0.526, 4.532); force (0.660, -0.513, 0.619)
H26: at (-0.414, 1.272, 4.723); force (-2.307, -0.260, 1.143)
H27: at (0.939, 2.321, 4.486); force (-0.213, -1.063, -0.110)
H28: at (-1.187, -0.268, 2.820); force (-0.313, -0.316, 0.312)
H29: at (-1.467, -0.424, 0.387); force (0.795, 0.668, 0.573)